# Calculated isomers (isolated molecules, 298.15 K, ±1 kJ/mol)

## C11H11FO

| isomer | enthalpy above the lowest of these (kJ/mol) |
| --- | --- |
| CC(=O)Cc1cccc(/C=C/F)c1 | 2 |
| CC(=O)Cc1cccc(/C=C\F)c1 | 0 |

## C14H18O

| isomer | enthalpy above the lowest of these (kJ/mol) |
| --- | --- |
| CC(=O)c1cccc(/C=C\CC(C)C)c1 | 8 |
| CC(=O)c1cccc(/C=C/CC(C)C)c1 | 0 |

## C6H8O3

| isomer | enthalpy above the lowest of these (kJ/mol) |
| --- | --- |
| C#CCCC(=O)OOC | 5 |
| CC#CCC(=O)OOC | 0 |